Bonds broken and formed, calculated (gas phase, 298.15 K, bond dissociation enthalpies in kcal/mol, from a machine-learned potential, ±0.5 kcal/mol)

CC1CCCC1C(N)=O + C (methane) -> CNC(=O)C1CCCC1C + [H][H] (hydrogen): ΔH 17.8 kcal/mol
  broken: N-H in CC1CCCC1C(N)=O 111.9, C-H in C (methane) 104.7
  formed: N-C in CNC(=O)C1CCCC1C 94.7, H-H in [H][H] (hydrogen) 104.1